Computed tautomers (isolated molecules, 298.15 K, ±0.02 eV)

tautomer A: tautomer B | ΔH (A to B) (eV) | ΔG (A to B) (eV)
CC(O)=NC1CCCC(C=O)O1: CC(=O)NC1CCCC(C=O)O1 | -0.462 | -0.517
C=C(O)NC1CCCC(=CO)O1: CC(=O)NC1CCCC(C=O)O1 | -1.179 | -1.246
CC(O)=NC1CCCC(=CO)O1: CC(=O)NC1CCCC(C=O)O1 | -0.799 | -0.864
CC(=O)NC1CCCC(=CO)O1: CC(=O)NC1CCCC(C=O)O1 | -0.173 | -0.212
CC(O)=NC1CCCC(CN)O1: CC(=O)NC1CCCC(CN)O1 | -0.499 | -0.546
C=C(O)NC1CCCC(CN)O1: CC(=O)NC1CCCC(CN)O1 | -1.008 | -1.048
C=C(O)NC1CCCC(Cc2ccccc2)O1: CC(=O)NC1CCCC(Cc2ccccc2)O1 | -1.029 | -1.052
CC(O)=NC1CCCC(Cc2ccccc2)O1: CC(=O)NC1CCCC(Cc2ccccc2)O1 | -0.475 | -0.474
C=C(O)NC1CCCC(N(C)C)O1: CC(=O)NC1CCCC(N(C)C)O1 | -1.010 | -1.053
CC(O)=NC1CCCC(N(C)C)O1: CC(=O)NC1CCCC(N(C)C)O1 | -0.605 | -0.643
CC(O)=NC1CCCC(O)O1: CC(=O)NC1CCCC(O)O1 | -0.499 | -0.545
C=C(O)NC1CCCC(O)O1: CC(=O)NC1CCCC(O)O1 | -1.123 | -1.166
C=C(O)NC1CCCC(S)O1: CC(=O)NC1CCCC(S)O1 | -1.026 | -1.030
CC(O)=NC1CCCC(S)O1: CC(=O)NC1CCCC(S)O1 | -0.462 | -0.481
C=C(O)NC1CCCC(c2ccccc2)O1: CC(=O)NC1CCCC(c2ccccc2)O1 | -1.016 | -1.067
CC(O)=NC1CCCC(c2ccccc2)O1: CC(=O)NC1CCCC(c2ccccc2)O1 | -0.525 | -0.565
C=C(O)OC1CCCC(Br)O1: CC(=O)OC1CCCC(Br)O1 | -1.046 | -1.071
C=C(O)OC1CCCC(C#N)O1: CC(=O)OC1CCCC(C#N)O1 | -1.063 | -1.097
C=C(O)OC1CCCC(C(C)(C)C)O1: CC(=O)OC1CCCC(C(C)(C)C)O1 | -1.060 | -1.093
C=C(O)C1CCCC(OC(C)=O)O1: CC(=O)OC1CCCC(C(C)=O)O1 | -0.491 | -0.509
C=C(O)OC1CCCC(C(C)=O)O1: CC(=O)OC1CCCC(C(C)=O)O1 | -1.110 | -1.136
CC(=O)OC1CCCC(=C(C)O)O1: CC(=O)OC1CCCC(C(C)=O)O1 | -0.336 | -0.343
C=C(O)OC1CCCC(C(=C)O)O1: CC(=O)OC1CCCC(C(C)=O)O1 | -1.532 | -1.584
C=C(O)OC1CCCC(C)O1: CC(=O)OC1CCCC(C)O1 | -1.056 | -1.105